## Computed interaction energies (isolated molecules, molecules kept rigid in the shapes that they have in contact, zero with the same shapes far apart, from a machine-learned potential, ±0.4 kJ/mol)

### C/C=C/S and c1ccsc1 (thiophene), S···S

distance (Å): interaction energy (kJ/mol)
- 3.79: -9
- 3.99: -15
- 4.19: -17
- 4.39: -16
- 4.59: -14
- 4.89: -11
- 5.19: -8
- 5.69: -5
- 6.19: -3
- 7.19: -1
- 8.19: -1
- 10.19: 0

### CC(C)=CCO and CSC (dimethyl sulfide), H···S

- 2.03: -16
- 2.23: -25
- 2.43: -28
- 2.63: -26
- 2.83: -24
- 3.13: -19
- 3.43: -15
- 3.93: -10
- 4.43: -7
- 5.43: -3
- 6.43: -2
- 8.43: -1

### COC[C@@H](C)F and CC(C)=O (acetone), F···C

- 2.57: -13
- 2.77: -22
- 2.97: -23
- 3.17: -22
- 3.37: -20
- 3.67: -16
- 3.97: -12
- 4.47: -8
- 4.97: -5
- 5.97: -2
- 6.97: -1
- 8.97: 0

### BrC1=CC1 and COC=O (methyl formate), Br···C

- 3.25: -8
- 3.45: -16
- 3.65: -18
- 3.85: -17
- 4.05: -15
- 4.35: -12
- 4.65: -9
- 5.15: -5
- 5.65: -3
- 6.65: -1
- 7.65: -1
- 9.65: 0

### C=C=O (ketene) and CCO (ethanol), C···O

- 2.55: -6
- 2.75: -12
- 2.95: -14
- 3.15: -13
- 3.35: -11
- 3.65: -9
- 3.95: -7
- 4.45: -4
- 4.95: -2
- 5.95: -1
- 6.95: -1
- 8.95: 0

### [C-]#[N+]CCC and C=C (ethylene), C···C

- 3.22: -5
- 3.42: -10
- 3.62: -11
- 3.82: -10
- 4.02: -9
- 4.32: -7
- 4.62: -5
- 5.12: -3
- 5.62: -2
- 6.62: -1
- 7.62: 0
- 9.62: 0